**Calculated conformers (gas phase, atoms numbered as in the SMILES, hydrogens last, from a machine-learned potential, ±0.1 kcal/mol)**

ON[C@@H]1CC[C@@H]2SCC[C@H](S[C@H]3Cc4cnnnc4CO3)C[C@@H]2C1

conformer: shape | relative energy (kcal/mol)
1: H25-O1-N2-C3 124°; O1-N2-C3-C4 55°; C9-C10-S11-C12 163°; C10-S11-C12-C13 -178° | 0.00
2: H25-O1-N2-C3 125°; O1-N2-C3-C4 -70°; C9-C10-S11-C12 78°; C10-S11-C12-C13 166° | 0.89
3: H25-O1-N2-C3 -126°; O1-N2-C3-C4 -163°; C9-C10-S11-C12 148°; C10-S11-C12-C13 -71° | 1.45
4: H25-O1-N2-C3 124°; O1-N2-C3-C4 56°; C9-C10-S11-C12 -46°; C10-S11-C12-C13 175° | 2.24
5: H25-O1-N2-C3 -127°; O1-N2-C3-C4 73°; C9-C10-S11-C12 72°; C10-S11-C12-C13 162° | 2.44

ON[C@@H]1CC[C@@H]2SCC[C@H](S[C@H]3Cc4cnnnc4CO3)C[C@H]2C1

1: H25-O1-N2-C3 -126°; O1-N2-C3-C4 -58°; C9-C10-S11-C12 168°; C10-S11-C12-C13 176° | 0.00
2: H25-O1-N2-C3 -125°; O1-N2-C3-C4 -169°; C9-C10-S11-C12 -51°; C10-S11-C12-C13 179° | 2.54
3: H25-O1-N2-C3 -128°; O1-N2-C3-C4 74°; C9-C10-S11-C12 178°; C10-S11-C12-C13 -176° | 3.62
4: H25-O1-N2-C3 -128°; O1-N2-C3-C4 74°; C9-C10-S11-C12 -60°; C10-S11-C12-C13 169° | 3.74
5: H25-O1-N2-C3 -126°; O1-N2-C3-C4 -161°; C9-C10-S11-C12 -58°; C10-S11-C12-C13 159° | 3.84

N#CCNC(=S)NC#N

1: C2-C3-N4-C5 -179°; C3-N4-C5-S6 1°; N4-C5-N7-C8 0° | 0.00
2: C2-C3-N4-C5 180°; C3-N4-C5-S6 0°; N4-C5-N7-C8 179° | 4.85
3: C2-C3-N4-C5 81°; C3-N4-C5-S6 7°; N4-C5-N7-C8 -179° | 5.22
4: C2-C3-N4-C5 -55°; C3-N4-C5-S6 146°; N4-C5-N7-C8 -33° | 5.48
5: C2-C3-N4-C5 -141°; C3-N4-C5-S6 157°; N4-C5-N7-C8 -36° | 5.67

13
N#CCNC(=S)NC#N conformer 1, 0.00 kcal/mol
N 3.4193 0.1277 1.0909
C 2.2739 0.0888 1.2351
C 0.8220 0.0356 1.4045
N 0.1856 0.0086 0.1030
C -1.1507 -0.0155 0.0026
S -2.1967 -0.0036 1.2727
N -1.6294 -0.0519 -1.3034
C -0.8305 -0.0695 -2.3754
N -0.0636 -0.0825 -3.2467
H 0.4844 0.9044 1.9695
H 0.5512 -0.8506 1.9790
H 0.7643 -0.0177 -0.7236
H -2.6297 -0.0738 -1.4083

13
N#CCNC(=S)NC#N conformer 2, 4.85 kcal/mol
N 2.2673 2.1132 2.3030
C 1.2892 1.7886 1.7811
C 0.0699 1.3492 1.1018
N 0.3862 0.2114 0.2626
C -0.5733 -0.3881 -0.4727
S -2.1421 0.0810 -0.5081
N -0.0905 -1.4614 -1.2108
C -0.8866 -2.2050 -1.9961
N -1.5137 -2.8870 -2.6913
H -0.6875 1.0804 1.8383
H -0.3342 2.1652 0.5027
H 1.3373 -0.1151 0.2478
H 0.8779 -1.7323 -1.1583

13
N#CCNC(=S)NC#N conformer 3, 5.22 kcal/mol
N -3.4128 -0.2993 -0.3474
C -2.5135 0.2925 0.0725
C -1.3726 1.0133 0.6604
N -0.1792 0.2026 0.7357
C 0.6145 0.0329 -0.3610
S 0.4411 0.7987 -1.7913
N 1.6334 -0.8802 -0.1107
C 2.5567 -1.1880 -1.0377
N 3.3796 -1.5071 -1.7877
H -1.1548 1.8869 0.0511
H -1.6405 1.3364 1.6637
H -0.1957 -0.5417 1.4146
H 1.8437 -1.1470 0.8378

13
N#CCNC(=S)NC#N conformer 4, 5.48 kcal/mol
N -2.7644 0.9791 -0.1772
C -1.9881 0.1530 0.0470
C -0.9757 -0.8749 0.3375
N 0.1857 -0.3344 1.0332
C 0.9442 0.7018 0.5832
S 1.6638 1.7987 1.5617
N 1.0864 0.7870 -0.8029
C 1.1261 -0.2858 -1.6103
N 1.1273 -1.2198 -2.2980
H -0.6924 -1.3667 -0.5894
H -1.4160 -1.6304 0.9827
H 0.1085 -0.3117 2.0376
H 1.5946 1.6042 -1.1052

CC(C)[C@@H]1[C@@H](CO)[C@@H](N(C)C)CO[C@@]1(OCB(O)O)[Si](C)(C)C

1: C1-C2-C4-C5 -93°; C4-C5-C6-O7 61°; C5-C6-O7-H35 55°; C5-C8-N9-C10 -150°; O13-C14-O15-C16 56°; C2 on C4 equatorial; C6 on C5 equatorial; N9 on C8 axial; O15 on C14 axial; Si20 on C14 equatorial; hydrogen bond O7-H···N9 1.92 Å; hydrogen bond O18-H···O15 2.12 Å | 0.00
2: C1-C2-C4-C5 48°; C4-C5-C6-O7 -87°; C5-C6-O7-H35 -174°; C5-C8-N9-C10 -84°; O13-C14-O15-C16 60°; C2 on C4 equatorial; C6 on C5 equatorial; N9 on C8 axial; O15 on C14 axial; Si20 on C14 equatorial | 10.39
3: C1-C2-C4-C5 73°; C4-C5-C6-O7 -90°; C5-C6-O7-H35 -177°; C5-C8-N9-C10 86°; O13-C14-O15-C16 61°; C2 on C4 equatorial; C6 on C5 equatorial; N9 on C8 axial; O15 on C14 axial; Si20 on C14 equatorial | 11.44
4: C1-C2-C4-C5 38°; C4-C5-C6-O7 -180°; C5-C6-O7-H35 169°; C5-C8-N9-C10 -99°; O13-C14-O15-C16 -34° | 12.25
5: C1-C2-C4-C5 53°; C4-C5-C6-O7 -171°; C5-C6-O7-H35 176°; C5-C8-N9-C10 51°; O13-C14-O15-C16 46°; hydrogen bond O19-H···O15 2.27 Å | 13.96

CC(C)[C@@H]1[C@H](CO)[C@@H](N(C)C)CO[C@@]1(OCB(O)O)[Si](C)(C)C

1: C1-C2-C4-C5 94°; C4-C5-C6-O7 -94°; C5-C6-O7-H35 -64°; C5-C8-N9-C10 65°; O13-C14-O15-C16 27°; C2 on C4 axial; C6 on C5 equatorial; N9 on C8 equatorial; O15 on C14 equatorial; Si20 on C14 axial; hydrogen bond O7-H···N9 2.15 Å; hydrogen bond O19-H···O15 2.12 Å | 0.00
2: C1-C2-C4-C5 -160°; C4-C5-C6-O7 -116°; C5-C6-O7-H35 -53°; C5-C8-N9-C10 67°; O13-C14-O15-C16 58°; hydrogen bond O7-H···N9 2.01 Å | 0.90
3: C1-C2-C4-C5 -70°; C4-C5-C6-O7 -90°; C5-C6-O7-H35 -69°; C5-C8-N9-C10 67°; O13-C14-O15-C16 50°; C2 on C4 axial; C6 on C5 equatorial; N9 on C8 equatorial; O15 on C14 equatorial; Si20 on C14 axial; hydrogen bond O7-H···N9 2.24 Å | 3.58
4: C1-C2-C4-C5 78°; C4-C5-C6-O7 -84°; C5-C6-O7-H35 -180°; C5-C8-N9-C10 -90°; O13-C14-O15-C16 51°; C2 on C4 axial; C6 on C5 equatorial; N9 on C8 equatorial; O15 on C14 equatorial; Si20 on C14 axial | 6.79
5: C1-C2-C4-C5 -82°; C4-C5-C6-O7 55°; C5-C6-O7-H35 69°; C5-C8-N9-C10 -95°; O13-C14-O15-C16 47°; C2 on C4 axial; C6 on C5 equatorial; N9 on C8 equatorial; O15 on C14 equatorial; Si20 on C14 axial | 7.19

C1CC[C@@H]2N[C@@H]3CCC[C@@H]3C[C@@H]2NC1

1: differs in other angles | 0.00
2: differs in other angles | 0.15
3: C3 on C4 equatorial; C7 on C6 equatorial; C9 on C10 axial; N13 on C12 axial | 2.36
4: differs in other angles | 2.84
5: differs in other angles | 3.86